Electron affinities of radicals, calculated (isolated molecules, 298.15 K, from a machine-learned potential, ±0.02 eV)

radical: anion, electron affinity (eV)
COCC([NH])CC#N: COCC([NH-])CC#N, 1.489
COCC(N)[CH]C#N: COCC(N)[CH-]C#N, 1.682
C=CC(CF)OC(=O)[CH]c1ccccc1: C=CC(CF)OC(=O)[CH-]c1ccccc1, 2.221
O=C([N]CF)OCc1ccccc1: O=C([N-]CF)OCc1ccccc1, 3.199